Computed geometry (isolated molecules, Å, at the energy minimum):

**C1CS[C@H]2C[C@H]3SCC[C@@H]3[C@@H]2C1, C10H16S2**

Rotational constants (GHz): 1.624, 0.446, 0.366

28
C1CS[C@H]2C[C@H]3SCC[C@@H]3[C@@H]2C1
H -0.8319 1.5050 -0.6135
C 1.0272 -0.6725 -0.2543
H 0.3574 -0.0332 1.6753
H 0.5096 0.4353 -2.0161
H 1.9371 -0.7622 0.3479
C -2.2326 0.1933 1.8134
S -0.6709 2.5211 1.4863
C 2.2117 -1.9793 -1.8992
S 2.7807 -0.2348 -2.1565
H -1.4464 -1.6467 1.0123
H 1.2866 2.6009 -1.0791
C -1.4554 -0.5878 0.7460
H 2.0637 -2.4535 -2.8656
C -0.0818 1.4310 0.1815
H -2.8269 2.1892 2.3944
H -2.8272 1.9227 0.6536
C 1.3297 0.3997 -1.2927
H 0.0407 -1.9287 -1.7025
C 0.9185 -1.9546 -1.0546
C -0.0429 -0.0367 0.6584
H 2.0874 1.7280 0.2472
C -2.2922 1.7026 1.5800
H 0.8581 -2.8502 -0.4368
H -3.2580 -0.1795 1.8695
H -1.7692 0.0081 2.7849
H -1.9566 -0.5042 -0.2233
H 3.0062 -2.5040 -1.3734
C 1.2772 1.6912 -0.4830

**C1CS[C@H]2CC[C@@]2(/N=N/[C@H]2CCOO2)C1, C10H16N2O2S**

Rotational constants (GHz): 0.928, 0.341, 0.314

31
C1CS[C@H]2CC[C@@]2(/N=N/[C@H]2CCOO2)C1
O -1.3709 -2.3935 3.2456
C 1.4041 1.0192 -1.5757
H 2.4435 0.6965 -1.5075
H -1.7735 -0.7925 4.3846
H 1.6706 1.9705 0.3463
N 0.8570 -0.8029 -0.0880
H 0.1639 0.4737 2.9090
S -1.4545 1.8853 -1.6185
C -1.4024 -0.9851 3.3806
C 0.4954 -0.1775 -1.3603
H -2.0589 -0.5372 2.6321
C 1.1266 2.1538 -0.5831
H 1.3890 -1.1773 -3.1668
H 1.5148 3.0825 -1.0009
H -1.5638 -1.1331 -3.4450
C -0.3601 2.3243 -0.2445
H 1.2354 1.3764 -2.5920
H 0.6497 -0.8250 4.0304
N -0.0522 -0.8346 0.7511
H -0.6430 1.7035 0.6047
C 0.3835 -1.4844 2.0004
C 0.5022 -1.1780 -2.5364
C 0.0397 -0.5758 3.1658
H -0.5864 3.3583 0.0087
C -0.9867 0.1417 -1.6844
H 1.4317 -1.7765 1.9249
O -0.3897 -2.6507 2.1699
H -0.5442 0.2694 -3.8244
H -1.6517 -0.4543 -1.0635
C -0.7716 -0.4877 -3.0770
H 0.3026 -2.1892 -2.1861

**C1CS[C@H]2CC[C@@]2(/N=N/[C@@H]2CCOO2)C1, C10H16N2O2S**

Rotational constants (GHz): 1.241, 0.260, 0.250

31
C1CS[C@H]2CC[C@@]2(/N=N/[C@@H]2CCOO2)C1
H -3.9079 -1.8636 2.8664
H 0.2241 3.5703 -1.5235
C 0.6033 -0.4720 -1.7525
H 3.9882 -0.1254 -2.3782
C -0.8835 -0.7295 2.4278
H -1.2772 2.0060 -0.2537
H 2.6225 0.6015 -3.2210
C -2.9307 -1.5820 3.2502
C -1.7733 -1.9729 2.3365
N -0.8648 -0.0350 1.1346
H -2.1021 -2.1124 1.3089
H 0.5777 2.2904 -2.7017
H 0.3304 -0.0601 -2.7273
O -2.9081 -0.1638 3.2562
C 1.3078 1.7799 -0.6982
S 3.0506 1.5397 -1.0390
H -0.0670 -1.3149 -1.5710
H -2.7948 -1.9639 4.2629
O -1.4816 0.1051 3.3923
H 0.1346 -0.9155 2.7692
N 0.2545 -0.0859 0.6067
C -0.7814 1.5769 -1.1211
C 0.3378 2.4987 -1.6602
H 1.2679 2.2620 0.2796
H -1.5266 1.2065 -1.8212
H 2.3792 -1.2872 -0.8286
C 2.0556 -0.9274 -1.8061
H 2.1439 -1.7543 -2.5139
H -1.2561 -2.8670 2.6729
C 0.3185 0.5868 -0.6879
C 2.9588 0.2088 -2.2592

**C1CS[C@H]2CC[C@H]2C1, C7H12S**

Rotational constants (GHz): 2.579, 1.735, 1.217

20
C1CS[C@H]2CC[C@H]2C1
C 0.3112 1.2716 1.4505
C -0.8450 -1.0362 -1.3823
H 0.9663 0.7892 2.1792
H -0.0085 -2.3760 0.0923
S -1.2375 -1.0290 1.5346
C 0.7970 1.0079 0.0305
H -1.3825 -1.8353 -1.8864
C 0.9425 -0.4731 -0.3066
C 0.6193 -0.7516 -1.7956
H 1.7554 1.4996 -0.1437
H 1.1106 -1.6540 -2.1553
C -0.3033 -1.3281 0.0323
H -1.7746 1.2353 0.9042
H -1.4503 -0.1315 -1.3984
H 0.8005 0.0635 -2.4944
H 1.8838 -0.8586 0.0850
H 0.3352 2.3459 1.6457
C -1.1127 0.7719 1.6387
H 0.0850 1.4709 -0.6598
H -1.4925 1.0178 2.6294